Enthalpies of isomers, computed (gas phase, 298.15 K)

**C10H16O3 (±0.6 kcal/mol)**

isomer: enthalpy above the lowest of these (kcal/mol)
CC(=O)O[C@H]1CCCC[C@@H]1C(C)=O: 0.0
COC(=O)[C@H]1CCC[C@@]1(C)C(C)=O: 9.0
O=C(O)[C@]12CC[C@@H](CCO)[C@H]1CC2: 19.7
COC(=O)[C@H]1C=CCC[C@@H]1CCO: 21.8
C=C[C@H](CC(C)=O)OC(=O)CCC: 22.4
COC[C@H]1CCC=C[C@@H]1C(=O)OC: 32.9
C=C[C@H](CO)C[C@H](C=C)CC(=O)O: 35.5
C=C(C)COC(=O)OCC1CCC1: 41.4

**C10H11NO4 (±0.2 kcal/mol)**

O=[N+]([O-])c1ccc([C@H]2O[C@@H]2CCO)cc1: 0.0
O=[N+]([O-])c1ccc([C@H]2O[C@H]2CCO)cc1: 0.5

**C9H12N2O2 (±0.2 kcal/mol)**

OCCC/C(=N\O)c1ccncc1: 0.0
OCCC/C(=N/O)c1ccncc1: 2.8

**C6H11NO (±0.18 kcal/mol)**

C=CC/C(O)=C/CN: 0.0
C=CC/C(O)=C\CN: 5.9

**C7H13NO3S (±0.2 kcal/mol)**

CS(=O)(=O)C/C=C\C(=O)CCN: 0.0
CS(=O)(=O)C/C=C/C(=O)CCN: 0.7

**C12H15F3N4O4S (±0.3 kcal/mol)**

CC(=O)N[C@]1(/N=C/c2ncc(CN)o2)CC[C@@](O)(OC(F)(F)F)S1: 0.0
CC(=O)N[C@]1(/N=C/c2ncc(CN)o2)CC[C@](O)(OC(F)(F)F)S1: 3.6
CC(=O)N[C@]1(/N=C\c2ncc(CN)o2)CC[C@@](O)(OC(F)(F)F)S1: 7.0
CC(=O)N[C@]1(/N=C\c2ncc(CN)o2)CC[C@](O)(OC(F)(F)F)S1: 8.8

**C9H14O4S (±0.2 kcal/mol)**

CC(=O)[C@H]1CCC(=O)[C@H](S(C)(=O)=O)C1: 0.0
CC(=O)[C@H]1CCC(=O)[C@@H](S(C)(=O)=O)C1: 3.0

**C3H5ClOS (±0.16 kcal/mol)**

C[S@](=O)/C=C/Cl: 0.0
C[S@](=O)/C=C\Cl: 2.2